Bond dissociation enthalpy by substituent (calculated, isolated molecules, 298.15 K, ±1.9 kJ/mol)

| substituent | molecule | product | bond dissociation enthalpy (kJ/mol) |
| --- | --- | --- | --- |
| amino | COC(=O)C(N)O | COC(=O)[CH]N + [OH] | 335.6 |
| mercapto | COC(=O)C(O)S | COC(=O)[CH]S + [OH] | 335.6 |
| dimethylamino | COC(=O)C(O)N(C)C | COC(=O)[CH]N(C)C + [OH] | 340.6 |
| methyl | COC(=O)C(C)O | C[CH]C(=O)OC + [OH] | 374.5 |
| isopropyl | COC(=O)C(O)C(C)C | COC(=O)[CH]C(C)C + [OH] | 379.8 |
| benzyl | COC(=O)C(O)Cc1ccccc1 | COC(=O)[CH]Cc1ccccc1 + [OH] | 380.3 |
| chloro | COC(=O)C(O)Cl | COC(=O)[CH]Cl + [OH] | 380.6 |
| aminomethyl | COC(=O)C(O)CN | COC(=O)[CH]CN + [OH] | 384.3 |
| hydroxymethyl | COC(=O)C(O)CO | COC(=O)[CH]CO + [OH] | 384.4 |
| acetoxy | COC(=O)C(O)OC(C)=O | COC(=O)[CH]OC(C)=O + [OH] | 388.8 |
| methylsulfonyl | COC(=O)C(O)S(C)(=O)=O | COC(=O)[CH]S(C)(=O)=O + [OH] | 391.5 |
| nitro | COC(=O)C(O)[N+](=O)[O-] | COC(=O)[CH][N+](=O)[O-] + [OH] | 405.4 |